Conformers, computed (isolated molecules, atoms numbered as in the SMILES, hydrogens last, from a machine-learned potential, ±0.4 kJ/mol)

**COC(=O)[C@](SC)(C(=O)N(C)c1nnns1)[C@H](O)[C@@H]1COCN1**

conformer: shape | relative energy (kJ/mol)
1: C1-O2-C3-O4 -3°; O2-C3-C5-S6 144°; C3-C5-S6-C7 -163°; C3-C5-C8-O9 -133°; C5-C8-N10-C11 -4°; hydrogen bond O18-H···N23 1.95 Å | 0.0
2: C1-O2-C3-O4 3°; O2-C3-C5-S6 -17°; C3-C5-S6-C7 -166°; C3-C5-C8-O9 -125°; C5-C8-N10-C11 -7° | 7.5
3: C1-O2-C3-O4 -3°; O2-C3-C5-S6 -98°; C3-C5-S6-C7 -66°; C3-C5-C8-O9 131°; C5-C8-N10-C11 6°; hydrogen bond O18-H···N23 1.93 Å | 14.1
4: C1-O2-C3-O4 3°; O2-C3-C5-S6 -24°; C3-C5-S6-C7 73°; C3-C5-C8-O9 -127°; C5-C8-N10-C11 -6° | 20.5
5: C1-O2-C3-O4 3°; O2-C3-C5-S6 -37°; C3-C5-S6-C7 14°; C3-C5-C8-O9 -128°; C5-C8-N10-C11 -177°; hydrogen bond O18-H···O9 2.01 Å | 32.7

**COC(=O)[C@](SC)(C(=O)N(C)c1nnns1)[C@@H](O)[C@H]1COCN1**

1: C1-O2-C3-O4 -1°; O2-C3-C5-S6 -18°; C3-C5-S6-C7 178°; C3-C5-C8-O9 -130°; C5-C8-N10-C11 -3°; hydrogen bond O18-H···O9 1.89 Å | 0.0
2: C1-O2-C3-O4 -2°; O2-C3-C5-S6 -90°; C3-C5-S6-C7 -70°; C3-C5-C8-O9 141°; C5-C8-N10-C11 -1°; hydrogen bond O18-H···N23 2.08 Å | 3.8
3: C1-O2-C3-O4 2°; O2-C3-C5-S6 -71°; C3-C5-S6-C7 76°; C3-C5-C8-O9 -96°; C5-C8-N10-C11 -17°; hydrogen bond O18-H···O9 1.88 Å; hydrogen bond N23-H···O9 2.20 Å | 14.8
4: C1-O2-C3-O4 1°; O2-C3-C5-S6 -24°; C3-C5-S6-C7 65°; C3-C5-C8-O9 -137°; C5-C8-N10-C11 2°; hydrogen bond O18-H···N23 2.06 Å | 16.4
5: C1-O2-C3-O4 3°; O2-C3-C5-S6 -18°; C3-C5-S6-C7 -146°; C3-C5-C8-O9 -127°; C5-C8-N10-C11 -4° | 16.6

**C=Cc1cc(C(=O)OC)[nH]n1**

1: C1-C2-C3-C4 -2°; C4-C5-C6-O7 -180°; C5-C6-O8-C9 -180° | 0.0
2: C1-C2-C3-C4 -180°; C4-C5-C6-O7 180°; C5-C6-O8-C9 -180° | 3.0
3: C1-C2-C3-C4 0°; C4-C5-C6-O7 1°; C5-C6-O8-C9 180° | 3.6
4: C1-C2-C3-C4 180°; C4-C5-C6-O7 0°; C5-C6-O8-C9 180° | 6.7

**C[Si](C)(C)C(=O)/C=C/[C@H](O)Cc1ccccc1**

1: C1-Si2-C5-O6 117°; Si2-C5-C7-C8 4°; C7-C8-C9-O10 9°; C8-C9-O10-H30 56°; C8-C9-C11-C12 -58° | 0.0
2: C1-Si2-C5-O6 5°; Si2-C5-C7-C8 -6°; C7-C8-C9-O10 -128°; C8-C9-O10-H30 -71°; C8-C9-C11-C12 62° | 1.3
3: C1-Si2-C5-O6 -116°; Si2-C5-C7-C8 -4°; C7-C8-C9-O10 -137°; C8-C9-O10-H30 -174°; C8-C9-C11-C12 178° | 1.5
4: C1-Si2-C5-O6 115°; Si2-C5-C7-C8 3°; C7-C8-C9-O10 -125°; C8-C9-O10-H30 58°; C8-C9-C11-C12 -63° | 1.5
5: C1-Si2-C5-O6 115°; Si2-C5-C7-C8 5°; C7-C8-C9-O10 3°; C8-C9-O10-H30 -179°; C8-C9-C11-C12 -61° | 3.3

**CC(=O)O[C@H](Cl)CCc1ccc(F)cc1**

1: C1-C2-O4-C5 178°; C2-O4-C5-Cl6 -83°; O4-C5-C7-C8 -177°; C5-C7-C8-C9 60°; C7-C8-C9-C10 -100° | 0.0
2: C1-C2-O4-C5 175°; C2-O4-C5-Cl6 -84°; O4-C5-C7-C8 -63°; C5-C7-C8-C9 -62°; C7-C8-C9-C10 -82° | 0.7
3: C1-C2-O4-C5 177°; C2-O4-C5-Cl6 -84°; O4-C5-C7-C8 -63°; C5-C7-C8-C9 -60°; C7-C8-C9-C10 104° | 0.7
4: C1-C2-O4-C5 180°; C2-O4-C5-Cl6 -98°; O4-C5-C7-C8 -76°; C5-C7-C8-C9 63°; C7-C8-C9-C10 -109° | 1.0
5: C1-C2-O4-C5 -178°; C2-O4-C5-Cl6 -159°; O4-C5-C7-C8 54°; C5-C7-C8-C9 -73°; C7-C8-C9-C10 -59° | 4.7

**CC(=O)[C@H]1C[C@H](C(F)(F)F)C(=O)O1**

1: C1-C2-C4-C5 -152°; C5-C6-C7-F8 63° | 0.0
2: C1-C2-C4-C5 -173°; C5-C6-C7-F8 175° | 0.2
3: C1-C2-C4-C5 83°; C5-C6-C7-F8 -178° | 9.9